# Bond dissociation enthalpies, calculated (gas phase, 298.15 K, some bonds left out, ±2 kJ/mol)

## O=C(CCO)CB(O)O

bond	radicals formed	bond dissociation enthalpy (kJ/mol)
C-C	[CH2]C(=O)CB(O)O + [CH2]O	339
C-C	O=[C]CCO + [CH2]B(O)O	349
C-C	O=[C]CB(O)O + [CH2]CO	358
C-H	O=C([CH]B(O)O)CCO + [H]	386
C-H	O=C([CH]CO)CB(O)O + [H]	388
C-O	[CH2]CC(=O)CB(O)O + [OH]	392
C-H	O=C(C[CH]O)CB(O)O + [H]	397
C-B	[CH2]C(=O)CCO + O[B]O	421
O-H	[O]CCC(=O)CB(O)O + [H]	443
O-H	[O]B(O)CC(=O)CCO + [H]	481
B-O	O=C(C[B]O)CCO + [OH]	621

## Fc1ccc(C2=CCCC2)cc1

bond	radicals formed	bond dissociation enthalpy (kJ/mol)
C-H	Fc1ccc(C2=C[CH]CC2)cc1 + [H]	333
C-H	Fc1ccc(C2=CCC[CH]2)cc1 + [H]	358
C-H	Fc1ccc(C2=CC[CH]C2)cc1 + [H]	405
C-H	Fc1c[c]c(C2=CCCC2)cc1 + [H]	471
C-H	Fc1ccc(C2=[C]CCC2)cc1 + [H]	474
C-H	Fc1[c]cc(C2=CCCC2)cc1 + [H]	481
C-C	Fc1cc[c]cc1 + [C]1=CCCC1	508
C-F	[F] + [c]1ccc(C2=CCCC2)cc1	530

## CC#CC=CC(=O)O

bond	radicals formed	bond dissociation enthalpy (kJ/mol)
C-H	[CH2]C#CC=CC(=O)O + [H]	365
C-H	CC#C[C]=CC(=O)O + [H]	426
C-C	[CH]=CC#CC + O=[C]O	448
C-O	CC#CC=C[C]=O + [OH]	455
O-H	CC#CC=CC([O])=O + [H]	460
C-H	CC#CC=[C]C(=O)O + [H]	478
C-C	[CH3] + [C]#CC=CC(=O)O	532
C-C	[C]#CC + [CH]=CC(=O)O	583

## CC(O)C(O)S(C)=O

bond	radicals formed	bond dissociation enthalpy (kJ/mol)
C-S	CC(O)[CH]O + C[S]=O	233
C-S	CC(O)C(O)[S]=O + [CH3]	242
C-C	C[CH]O + CS(=O)[CH]O	355
C-C	[CH3] + CS(=O)C(O)[CH]O	366
C-H	C[C](O)C(O)S(C)=O + [H]	386
C-H	CC(O)[C](O)S(C)=O + [H]	396
C-O	C[CH]C(O)S(C)=O + [OH]	401
C-O	CC(O)[CH]S(C)=O + [OH]	410
C-H	[CH2]S(=O)C(O)C(C)O + [H]	429
C-H	[CH2]C(O)C(O)S(C)=O + [H]	431
O-H	CC([O])C(O)S(C)=O + [H]	459

## BCC1CO1

bond	radicals formed	bond dissociation enthalpy (kJ/mol)
C-C	B[CH2] + [CH]1CO1	367
C-H	B[CH]C1CO1 + [H]	367
C-B	[BH2] + [CH2]C1CO1	424
C-H	BC[C]1CO1 + [H]	429
C-H	BCC1[CH]O1 + [H]	433
B-H	[BH]CC1CO1 + [H]	437

## CC(C)(C)C(=O)C=CC(O)[Si](C)(C)C

bond	radicals formed	bond dissociation enthalpy (kJ/mol)
C-Si	CC(C)(C)C(=O)C=C[CH]O + C[Si](C)C	278
C-H	CC(C)(C)C(=O)C=C[C](O)[Si](C)(C)C + [H]	283
C-O	CC(C)(C)C(=O)C=C[CH][Si](C)(C)C + [OH]	319
C-C	[CH3] + C[C](C)C(=O)C=CC(O)[Si](C)(C)C	327
C-C	C[C](C)C + C[Si](C)(C)C(O)C=C[C]=O	339
C-Si	C[Si](C)C(O)C=CC(=O)C(C)(C)C + [CH3]	390
O-H	CC(C)(C)C(=O)C=CC([O])[Si](C)(C)C + [H]	392
C-C	CC(C)(C)[C]=O + [CH]=CC(O)[Si](C)(C)C	405
C-C	[CH]=CC(=O)C(C)(C)C + C[Si](C)(C)[CH]O	405
C-H	[CH2]C(C)(C)C(=O)C=CC(O)[Si](C)(C)C + [H]	423
C-H	[CH2][Si](C)(C)C(O)C=CC(=O)C(C)(C)C + [H]	425
C-H	CC(C)(C)C(=O)C=[C]C(O)[Si](C)(C)C + [H]	439
C-H	CC(C)(C)C(=O)[C]=CC(O)[Si](C)(C)C + [H]	450

## CC(C)(C)c1ccc(N[N+](=O)[O-])cc1

bond	radicals formed	bond dissociation enthalpy (kJ/mol)
N-N	CC(C)(C)c1ccc([NH])cc1 + O=[N+][O-]	145
C-C	[CH3] + C[C](C)c1ccc(N[N+](=O)[O-])cc1	316
N-H	CC(C)(C)c1ccc([N][N+](=O)[O-])cc1 + [H]	363
C-C	C[C](C)C + O=[N+]([O-])Nc1cc[c]cc1	416
C-H	[CH2]C(C)(C)c1ccc(N[N+](=O)[O-])cc1 + [H]	427
C-N	CC(C)(C)c1cc[c]cc1 + [NH][N+](=O)[O-]	432
C-H	CC(C)(C)c1[c]cc(N[N+](=O)[O-])cc1 + [H]	468
C-H	CC(C)(C)c1c[c]c(N[N+](=O)[O-])cc1 + [H]	474

## CC(C)(C)C(O)=CC(=O)CCCl

bond	radicals formed	bond dissociation enthalpy (kJ/mol)
C-C	[CH3] + C[C](C)C(O)=CC(=O)CCCl	316
C-C	[CH2]C(=O)C=C(O)C(C)(C)C + [CH2]Cl	345
C-Cl	[CH2]CC(=O)C=C(O)C(C)(C)C + [Cl]	353
C-C	CC(C)(C)C(O)=C[C]=O + [CH2]CCl	366
C-H	CC(C)(C)C(O)=CC(=O)[CH]CCl + [H]	387
O-H	CC(C)(C)C([O])=CC(=O)CCCl + [H]	405
C-H	CC(C)(C)C(O)=CC(=O)C[CH]Cl + [H]	410
C-H	[CH2]C(C)(C)C(O)=CC(=O)CCCl + [H]	429
C-C	[CH]=C(O)C(C)(C)C + O=[C]CCCl	460
C-H	CC(C)(C)C(O)=[C]C(=O)CCCl + [H]	484
C-O	CC(C)(C)[C]=CC(=O)CCCl + [OH]	496